## Computed reaction thermochemistry (isolated molecules, 298.15 K, ±3 kJ/mol)

| reaction | reaction enthalpy (kJ/mol) |
| --- | --- |
| C#CCNC(F)C(=O)O + methylamine (CN) → C#CCNC(F)C(=O)NC + water (O) | -44.0 |
| C#CCNC(F)C(=O)O + chlorine (ClCl) → C#CC(Cl)NC(F)C(=O)O + hydrogen chloride (Cl) | -110.0 |
| C#CCNC(F)C(=O)O + chlorine (ClCl) → C#CCNC(F)(Cl)C(=O)O + hydrogen chloride (Cl) | -114.8 |
| C#CCNC(F)C(=O)O + methane (C) → propyne (C#CC) + CNC(F)C(=O)O | 3.1 |
| C#CCNC(F)C(=O)O + methane (C) → C#CCNC(C)F + formic acid (O=CO) | 13.3 |
| C#CCNC(F)C(=O)O → C#CCNCF + carbon dioxide (O=C=O) | -38.6 |
| C#CCNC(F)C(=O)O + hydrogen ([H][H]) → C=CCNC(F)C(=O)O | -177.6 |
| C#CCNC(F)C(=O)O + methanol (CO) → C#CCNC(F)C(=O)OC + water (O) | -23.6 |
| CCc1ccnc(F)c1 + chlorine (ClCl) → CC(Cl)c1ccnc(F)c1 + hydrogen chloride (Cl) | -120.7 |
| CCc1ccnc(F)c1 + nitric acid (O[N+](=O)[O-]) → CCc1ccnc(F)c1[N+](=O)[O-] + water (O) | -91.5 |
| CCc1ccnc(F)c1 + chlorine (ClCl) → CCc1cc(F)nc(Cl)c1 + hydrogen chloride (Cl) | -125.6 |
| CCc1ccnc(F)c1 + chlorine (ClCl) → Fc1cc(CCCl)ccn1 + hydrogen chloride (Cl) | -116.5 |
| CCc1ccnc(F)c1 + nitric acid (O[N+](=O)[O-]) → CCc1cc(F)nc([N+](=O)[O-])c1 + water (O) | -115.5 |
| CCc1ccnc(F)c1 + methane (C) → ethane (CC) + Cc1ccnc(F)c1 | 10.6 |
| CCc1ccnc(F)c1 + chlorine (ClCl) → CCc1ccnc(F)c1Cl + hydrogen chloride (Cl) | -111.8 |
| NCCC(=O)CC(N)=O + hydrogen ([H][H]) → NCCC(O)CC(N)=O | -72.7 |
| NCCC(=O)CC(N)=O + methanol (CO) → COC(O)(CCN)CC(N)=O | -48.4 |
| NCCC(=O)CC(N)=O + methylamine (CN) → CN=C(CCN)CC(N)=O + water (O) | -7.9 |
| NCCC(=O)CC(N)=O + hydroxylamine (NO) → NCCC(CC(N)=O)=NO + water (O) | -41.4 |
| NCCC(=O)CC(N)=O + chlorine (ClCl) → NCCC(=O)C(Cl)C(N)=O + hydrogen chloride (Cl) | -100.6 |
| NCCC(=O)CC(N)=O + methane (C) → CCC(=O)CCN + formamide (NC=O) | 36.7 |
| NCCC(=O)CC(N)=O + methane (C) → CCC(=O)CC(N)=O + methylamine (CN) | 22.7 |
| NCCC(=O)CC(N)=O + hydrogen cyanide (C#N) → N#CC(O)(CCN)CC(N)=O | -59.8 |
| O=C(C=CCF)CCl + water (O) → O=C(CCl)C(O)CCF | -52.2 |
| O=C(C=CCF)CCl + hydrogen chloride (Cl) → O=C(CCl)CC(Cl)CF | -60.1 |
| O=C(C=CCF)CCl + water (O) → O=C(C=CCF)CO + hydrogen chloride (Cl) | 3.9 |
| O=C(C=CCF)CCl + chlorine (ClCl) → O=C(C=CC(F)Cl)CCl + hydrogen chloride (Cl) | -121.5 |
| O=C(C=CCF)CCl + hydrogen bromide (Br) → O=C(CCl)CC(Br)CF | -69.0 |
| O=C(C=CCF)CCl + hydrogen ([H][H]) → OC(C=CCF)CCl | -70.8 |
| O=C(C=CCF)CCl + methane (C) → chloroethane (CCCl) + O=CC=CCF | 19.7 |
| O=C(C=CCF)CCl + hydrogen ([H][H]) → O=C(CCl)CCCF | -125.3 |